**Calculated conformers of CN(C)[C@@H](C#N)C[S@](C)=O (gas phase, atoms numbered as in the SMILES, hydrogens last, from a machine-learned potential, ±0.4 kJ/mol)**

conformer: shape | energy above the lowest (kJ/mol)
- 1: C1-N2-C4-C5 67°; N2-C4-C7-S8 145°; C4-C7-S8-C9 74° | 0.00
- 2: C1-N2-C4-C5 70°; N2-C4-C7-S8 67°; C4-C7-S8-C9 -90° | 4.50
- 3: C1-N2-C4-C5 165°; N2-C4-C7-S8 140°; C4-C7-S8-C9 69° | 8.42
- 4: C1-N2-C4-C5 64°; N2-C4-C7-S8 163°; C4-C7-S8-C9 -79° | 11.90
- 5: C1-N2-C4-C5 -59°; N2-C4-C7-S8 149°; C4-C7-S8-C9 174° | 11.98